Torsional energies, computed (isolated molecules, the rest relaxed at each angle, atoms numbered as in the SMILES, hydrogens last, from a machine-learned potential, ±0.1 kcal/mol):

C=C=CCc1ccco1

| C3-C4-C5-C6 angle (degrees) | relative energy (kcal/mol) |
| --- | --- |
| -150 | 1.1 |
| -120 | 0.2 |
| -90 | 0.5 |
| -60 | 1.0 |
| -30 | 0.2 |
| 0 | 0.1 |
| 30 | 0.2 |
| 60 | 1.0 |
| 90 | 0.5 |
| 120 | 0.2 |
| 150 | 1.1 |
| 180 | 2.3 |

C=C(C)[C@@H]1N[C@H]1C(=C)C

| C1-C2-C4-N5 angle (degrees) | relative energy (kcal/mol) |
| --- | --- |
| -150 | 0.0 |
| -120 | 0.9 |
| -90 | 3.8 |
| -60 | 3.6 |
| -30 | 1.0 |
| 0 | 0.4 |
| 30 | 1.8 |
| 60 | 3.0 |
| 90 | 2.0 |
| 120 | 1.7 |
| 150 | 2.6 |
| 180 | 1.1 |

C[S@@](=O)c1ccc(O)cc1

| C1-S2-C4-C5 angle (degrees) | relative energy (kcal/mol) |
| --- | --- |
| -150 | 2.7 |
| -120 | 0.6 |
| -90 | 0.4 |
| -60 | 1.5 |
| -30 | 3.3 |
| 0 | 3.8 |
| 30 | 2.6 |
| 60 | 0.5 |
| 90 | 0.1 |
| 120 | 1.3 |
| 150 | 3.2 |
| 180 | 3.9 |

N#C[C@@H](O)CBr

| C2-C3-C5-Br6 angle (degrees) | relative energy (kcal/mol) |
| --- | --- |
| -150 | 4.3 |
| -120 | 7.2 |
| -90 | 3.6 |
| -60 | 1.0 |
| -30 | 3.1 |
| 0 | 5.4 |
| 30 | 2.7 |
| 60 | 0.0 |
| 90 | 1.3 |
| 120 | 3.3 |
| 150 | 1.3 |
| 180 | 0.5 |

CN(C)CC#C[S@@](C)=O

| C1-N2-C4-C5 angle (degrees) | relative energy (kcal/mol) |
| --- | --- |
| -150 | 4.2 |
| -120 | 6.1 |
| -90 | 2.1 |
| -60 | 0.0 |
| -30 | 3.1 |
| 0 | 6.4 |
| 30 | 3.9 |
| 60 | 1.2 |
| 90 | 2.7 |
| 120 | 4.8 |
| 150 | 2.1 |
| 180 | 1.0 |